Electron affinities of radicals, calculated (gas phase, 298.15 K, from a machine-learned potential, ±2 kJ/mol)

| radical | anion | electron affinity (kJ/mol) |
| --- | --- | --- |
| [NH]NCc1ccsc1 | [NH-]NCc1ccsc1 | 22 |
| N[N]Cc1ccsc1 | N[N-]Cc1ccsc1 | 33 |
| CNC(=O)[C](N)Cl | CNC(=O)[C-](N)Cl | 114 |
| C=CC1CC(C(=O)OC)C[CH]C1=O | C=CC1CC(C(=O)OC)C[CH-]C1=O | 171 |
| C=CC1C[C](C(=O)OC)CCC1=O | C=CC1C[C-](C(=O)OC)CCC1=O | 186 |
| C=C[C]1CC(C(=O)OC)CCC1=O | C=C[C-]1CC(C(=O)OC)CCC1=O | 189 |
| [O]CCC#Cc1c[nH]c(O)n1 | [O-]CCC#Cc1c[nH]c(O)n1 | 198 |
| O=C[C]1CCCC1F | O=C[C-]1CCCC1F | 207 |
| CC(C)(C)c1ccc2cc([O])oc2c1 | CC(C)(C)c1ccc2cc([O-])oc2c1 | 221 |
| [O]c1nc(C#CCCO)c[nH]1 | [O-]c1nc(C#CCCO)c[nH]1 | 230 |
| [CH2]S(=O)(=O)c1cnccc1C | [CH2-]S(=O)(=O)c1cnccc1C | 251 |
| OCCC#CC1=C[N]C(O)=N1 | OCCC#Cc1c[n-]c(O)n1 | 255 |
| CP(C)C1=N[N]C(c2ccco2)=C1 | CP(C)c1cc(-c2ccco2)[n-]n1 | 285 |
| C[N]C(=O)C(N)Cl | C[N-]C(=O)C(N)Cl | 299 |